Computed conformers (gas phase, atoms numbered as in the SMILES, hydrogens last, ±0.4 kJ/mol):

C[Si](C)(C)[C@@H]1CCO[C@H]1[C@H](O)NO

conformer: shape, ΔE (kJ/mol)
1: C1-Si2-C5-C6 -64°; O8-C9-C10-O11 66°; C9-C10-O11-H30 -169°; C9-C10-N12-O13 172°; C10-N12-O13-H32 122°, 0.00
2: C1-Si2-C5-C6 -63°; O8-C9-C10-O11 -49°; C9-C10-O11-H30 36°; C9-C10-N12-O13 70°; C10-N12-O13-H32 45°; hydrogen bond O11-H···O8 2.10 Å; hydrogen bond O13-H···O11 2.12 Å, 4.95
3: C1-Si2-C5-C6 -64°; O8-C9-C10-O11 67°; C9-C10-O11-H30 -169°; C9-C10-N12-O13 171°; C10-N12-O13-H32 122°, 5.92
4: C1-Si2-C5-C6 59°; O8-C9-C10-O11 39°; C9-C10-O11-H30 -42°; C9-C10-N12-O13 -77°; C10-N12-O13-H32 128°; hydrogen bond O11-H···O8 2.06 Å, 7.04
5: C1-Si2-C5-C6 -63°; O8-C9-C10-O11 63°; C9-C10-O11-H30 -167°; C9-C10-N12-O13 -65°; C10-N12-O13-H32 -125°, 10.58

C[Si](C)(C)[C@@H]1CCO[C@@H]1NC(=O)OC(=O)c1snc(F)c1Br

1: C1-Si2-C5-C6 54°; O8-C9-N10-C11 125°; C9-N10-C11-O12 5°; N10-C11-O13-C14 138°; C11-O13-C14-O15 -19°, 0.00
2: C1-Si2-C5-C6 -54°; O8-C9-N10-C11 143°; C9-N10-C11-O12 6°; N10-C11-O13-C14 133°; C11-O13-C14-O15 -19°, 0.62
3: C1-Si2-C5-C6 175°; O8-C9-N10-C11 120°; C9-N10-C11-O12 4°; N10-C11-O13-C14 130°; C11-O13-C14-O15 -21°, 0.64
4: C1-Si2-C5-C6 59°; O8-C9-N10-C11 162°; C9-N10-C11-O12 0°; N10-C11-O13-C14 -9°; C11-O13-C14-O15 2°; hydrogen bond N10-H···O15 1.92 Å, 2.64
5: C1-Si2-C5-C6 58°; O8-C9-N10-C11 163°; C9-N10-C11-O12 -1°; N10-C11-O13-C14 -9°; C11-O13-C14-O15 5°; hydrogen bond N10-H···O15 1.91 Å, 2.69